Acidities (calculated, isolated molecules, 298.15 K, ±0.5 kcal/mol)

Brc1nc[nH]n1

ion formed    atom  deprotonation enthalpy (kcal/mol)
Brc1nc[n-]n1  N     333.2

CCC1CCC(=O)C(C(C)C)C1

ion formed                 atom  deprotonation enthalpy (kcal/mol)
CCC1CCC(=O)[C-](C(C)C)C1   C     364.5
CCC1C[CH-]C(=O)C(C(C)C)C1  C     365.8

CC(=O)Nc1cccc(C(C)=O)c1

ion formed                    atom  deprotonation enthalpy (kcal/mol)
CC(=O)[N-]c1cccc(C(C)=O)c1    N     342.3
[CH2-]C(=O)c1cccc(NC(C)=O)c1  C     358.7
[CH2-]C(=O)Nc1cccc(C(C)=O)c1  C     361.7

Nc1cccc(C(=O)O)c1

ion formed             atom  deprotonation enthalpy (kcal/mol)
Nc1cccc(C(=O)[O-])c1   O     341.4
[NH-]c1cccc(C(=O)O)c1  N     360.3